**Geometry and vibrations, calculated (gas phase, Å, at the energy minimum)**

FC(F)(F)O[C@]12CCC[C@H]1CSCN2, C8H12F3NOS:

26
C8H12F3NOS
H 1.478 0.038 2.231
F 2.524 0.373 -2.217
H -2.516 -0.339 0.563
H 0.043 2.184 1.582
H 0.067 0.030 -2.326
H -1.822 -1.914 -0.967
S -0.832 0.304 2.777
N 0.359 -1.073 0.801
C 2.597 0.289 -0.882
O 1.515 0.758 -0.268
C -2.100 0.144 -0.318
C -1.636 -0.914 -1.350
C -0.830 1.542 1.460
F 3.648 1.001 -0.497
C 0.595 -0.603 2.154
C -0.127 -0.689 -1.532
H -2.160 -0.821 -2.299
F 2.858 -1.002 -0.604
C -0.841 0.927 0.068
H -2.857 0.813 -0.724
H -1.720 2.152 1.609
H -0.686 1.739 -0.648
C 0.286 -0.071 -0.205
H 0.726 -1.462 2.806
H 1.010 -1.801 0.544
H 0.422 -1.603 -1.758

Frequencies (harmonic, cm-1): 34, 69, 111, 128, 153, 173, 219, 239, 296, 328, 353, 388, 420, 487, 492, 537, 609, 622, 642, 664, 682, 686, 743, 755, 780, 817, 852, 853, 903, 941, 961, 987, 1024, 1045, 1055, 1088, 1103, 1146, 1172, 1185, 1208, 1222, 1246, 1252, 1274, 1280, 1303, 1314, 1322, 1342, 1346, 1364, 1379, 1393, 1469, 1486, 1489, 1497, 1511, 1521, 3018, 3043, 3056, 3068, 3070, 3081, 3110, 3110, 3122, 3125, 3136, 3565
Zero-point energy: 541 kJ/mol
Entropy at 298.15 K (vibrations below 60 cm^-1 counted as 60): 461.5 J/(mol K)
Rotational constants (GHz): 0.978, 0.487, 0.400

FC(F)(F)O[C@]12CCC[C@@H]1CSCN2, C8H12F3NOS:

26
C8H12F3NOS
C -0.198 1.276 0.063
C 2.098 0.072 1.485
H -2.380 -0.581 -1.459
F -0.584 -2.504 -1.563
H 1.002 2.991 -0.474
S 2.215 1.849 1.193
H 2.631 -0.450 0.688
C -2.211 0.092 -0.623
H 0.692 -1.344 1.925
H 1.606 1.456 -1.114
C -1.511 -0.646 0.538
H -1.881 -0.301 1.503
H -1.631 -1.726 0.502
O 0.593 -0.790 -0.764
H -0.799 1.040 -1.996
C -0.064 -0.194 0.451
F 0.689 -2.837 0.134
H -3.181 0.466 -0.304
H -1.779 2.203 -1.110
C 0.556 -2.097 -0.983
C -1.262 1.248 -1.032
C 1.129 1.931 -0.258
H -0.608 1.757 0.954
F 1.548 -2.426 -1.801
H 2.612 -0.104 2.427
N 0.717 -0.382 1.616

Frequencies (harmonic, cm-1): 50, 71, 114, 124, 180, 188, 222, 257, 298, 332, 362, 391, 452, 465, 504, 512, 564, 612, 635, 667, 684, 693, 755, 761, 778, 799, 825, 869, 920, 931, 964, 978, 1021, 1042, 1066, 1097, 1117, 1147, 1170, 1190, 1202, 1210, 1237, 1246, 1266, 1275, 1285, 1306, 1319, 1335, 1344, 1350, 1384, 1415, 1475, 1487, 1496, 1503, 1507, 1524, 3030, 3053, 3065, 3068, 3078, 3084, 3111, 3121, 3122, 3128, 3142, 3550
Zero-point energy: 541 kJ/mol
Entropy at 298.15 K (vibrations below 60 cm^-1 counted as 60): 458.4 J/(mol K)
Rotational constants (GHz): 0.908, 0.539, 0.429